Calculated positions (bohr), a relaxed molecule. Atoms in no particular order

atom x y z
H1 2.107 -2.555 0.595
C2 -2.165 -0.416 -1.528
O3 -3.861 1.775 2.156
H4 -3.896 -0.077 -2.594
H5 -0.277 -3.702 -3.243
H6 3.119 6.812 -2.403
C7 3.398 3.450 -4.682
H8 -0.969 0.356 6.171
C9 -1.248 -1.949 2.825
H10 -0.649 4.629 0.010
C11 0.262 -3.438 0.868
C12 0.400 3.759 -1.506
H13 4.933 3.856 -5.954
H14 -2.719 -3.149 3.644
C15 -1.316 -3.185 -1.547
C16 0.247 -0.742 4.937
S17 1.875 0.599 -4.837
H18 1.735 0.462 4.188
Cl19 1.757 -3.087 6.840
C20 -2.626 0.072 1.280
H21 -2.978 -4.403 -1.434
C22 -0.124 1.383 -2.387
C23 2.422 4.943 -2.823
H24 0.575 -5.391 1.425

Bonds of each atom but hydrogen, with their lengths:
C2: H4 2.061, C15 2.896, C20 2.887, C22 2.853
O3: C20 2.279
C7: H13 2.034, S17 3.236, C23 2.576
C9: C11 2.886, H14 2.068, C16 2.855, C20 2.893
C11: H1 2.064, C9 2.886, C15 2.896, H24 2.055
C12: H10 2.039, C22 2.588, C23 2.688
C15: C2 2.896, H5 2.055, C11 2.896, H21 2.064
C16: H8 2.051, C9 2.855, H18 2.055, Cl19 3.376
S17: C7 3.236, C22 3.258
Cl19: C16 3.376
C20: C2 2.887, O3 2.279, C9 2.893
C22: C2 2.853, C12 2.588, S17 3.258
C23: H6 2.038, C7 2.576, C12 2.688

Double bond: O3=C20
Aromatic bonds: C7:S17, C7:C23, C12:C22, C12:C23, S17:C22

SMILES: O=C1[C@H](CCl)CC[C@@H]1c1cccs1

Atoms in the order of the SMILES: O3, C20, C9, C16, Cl19, C11, C15, C2, C22, C12, C23, C7, S17